Vibrations, calculated (isolated molecules, harmonic)

CC(=O)N/C=C/Cc1ccc(Cl)cc1, C11H12ClNO:

Frequencies (harmonic, cm-1): 17, 20, 26, 44, 96, 108, 127, 200, 225, 288, 311, 327, 363, 395, 415, 448, 500, 501, 556, 620, 635, 643, 669, 728, 806, 827, 842, 862, 923, 958, 965, 983, 987, 1009, 1036, 1058, 1106, 1119, 1122, 1178, 1196, 1224, 1227, 1257, 1297, 1313, 1318, 1341, 1355, 1407, 1438, 1478, 1483, 1496, 1530, 1537, 1622, 1646, 1731, 1765, 3034, 3058, 3079, 3140, 3142, 3155, 3178, 3179, 3211, 3212, 3214, 3651
Zero-point energy: 544.1 kJ/mol
Entropy at 298.15 K (vibrations below 60 cm^-1 counted as 60): 504.0 J/(mol K)
Rotational constants (GHz): 1.637, 0.183, 0.172

CC(=O)NC/C=C/C#N, C6H8N2O:

Frequencies (harmonic, cm-1): 29, 42, 69, 113, 156, 164, 266, 294, 407, 412, 464, 517, 600, 627, 677, 773, 870, 955, 982, 1011, 1037, 1056, 1064, 1154, 1268, 1280, 1313, 1323, 1405, 1412, 1459, 1480, 1496, 1552, 1699, 1760, 2279, 3052, 3058, 3099, 3142, 3152, 3178, 3200, 3666
Zero-point energy: 353.0 kJ/mol
Entropy at 298.15 K (vibrations below 60 cm^-1 counted as 60): 418.6 J/(mol K)
Rotational constants (GHz): 3.392, 0.748, 0.693